Conformers (calculated, gas phase, atoms numbered as in the SMILES, hydrogens last, machine-learned potential, ±0.4 kJ/mol)

**CCc1cc(C#N)cc(C(N)=O)c1**

conformer: shape | energy above the lowest (kJ/mol)
1: C1-C2-C3-C4 89°; C8-C9-C10-N11 22°; C9-C10-N11-H21 21° | 0.0
2: C1-C2-C3-C4 -90°; C8-C9-C10-N11 20°; C9-C10-N11-H21 21° | 0.0
3: C1-C2-C3-C4 -89°; C8-C9-C10-N11 -160°; C9-C10-N11-H21 172° | 2.3
4: C1-C2-C3-C4 -88°; C8-C9-C10-N11 161°; C9-C10-N11-H21 -22° | 2.5

**CC[C@@H](Br)C#N**

1: C1-C2-C3-Br4 176° | 0.0
2: C1-C2-C3-Br4 -66° | 0.2
3: C1-C2-C3-Br4 65° | 1.1

**CC(=O)CC(=O)C(=O)Cc1cccs1**

1: C1-C2-C4-C5 162°; C2-C4-C5-O6 112°; C4-C5-C7-O8 -4°; C5-C7-C9-C10 83°; C7-C9-C10-C11 -87° | 0.0
2: C1-C2-C4-C5 173°; C2-C4-C5-O6 117°; C4-C5-C7-O8 -30°; C5-C7-C9-C10 177°; C7-C9-C10-C11 94° | 0.9
3: C1-C2-C4-C5 173°; C2-C4-C5-O6 118°; C4-C5-C7-O8 -31°; C5-C7-C9-C10 177°; C7-C9-C10-C11 90° | 1.0
4: C1-C2-C4-C5 -151°; C2-C4-C5-O6 -126°; C4-C5-C7-O8 13°; C5-C7-C9-C10 73°; C7-C9-C10-C11 55° | 1.7

**CON1CCC(O)CC1**

1: C1-O2-N3-C4 -121°; C5-C6-O7-H18 179°; O2 on N3 equatorial; O7 on C6 equatorial | 0.0
2: C1-O2-N3-C4 -121°; C5-C6-O7-H18 62°; O2 on N3 equatorial; O7 on C6 equatorial | 0.2
3: C1-O2-N3-C4 120°; C5-C6-O7-H18 179°; O2 on N3 equatorial; O7 on C6 axial | 0.5
4: C1-O2-N3-C4 122°; C5-C6-O7-H18 63°; O2 on N3 equatorial; O7 on C6 axial | 2.3
5: C1-O2-N3-C4 -121°; C5-C6-O7-H18 -62°; O2 on N3 axial; O7 on C6 equatorial | 3.6

**COc1ccc(CC(=O)[C@@H](O)C#N)cc1**

1: C1-O2-C3-C4 0°; C5-C6-C7-C8 105°; C6-C7-C8-O9 131°; C7-C8-C10-O11 -177°; C8-C10-O11-H24 1°; hydrogen bond O11-H···O9 1.97 Å | 0.0
2: C1-O2-C3-C4 1°; C5-C6-C7-C8 -74°; C6-C7-C8-O9 129°; C7-C8-C10-O11 -178°; C8-C10-O11-H24 2°; hydrogen bond O11-H···O9 1.97 Å | 0.9
3: C1-O2-C3-C4 -180°; C5-C6-C7-C8 79°; C6-C7-C8-O9 -63°; C7-C8-C10-O11 -179°; C8-C10-O11-H24 2°; hydrogen bond O11-H···O9 1.98 Å | 6.9